# Calculated reaction enthalpies from bond strengths (isolated molecules, 298.15 K, bond dissociation enthalpies in kJ/mol, ±2 kJ/mol)

CN(C)CC=CC(=O)CO + F → CN(C)CC=CC(=O)CF + O
Broken: C-O in CN(C)CC=CC(=O)CO 377.6, F-H in F 570.3
Formed: C-F in CN(C)CC=CC(=O)CF 434.0, O-H in O 496.4
ΔH = 947.9 - 930.4 = 17.5 kJ/mol

COC(=O)CC(=O)C=CCBr + ClCl → Cl + COC(=O)CC(=O)C=CC(Cl)Br
Broken: H-C in COC(=O)CC(=O)C=CCBr 346.5, Cl-Cl in ClCl 242.0
Formed: H-Cl in Cl 431.1, C-Cl in COC(=O)CC(=O)C=CC(Cl)Br 259.2
ΔH = 588.5 - 690.3 = -101.8 kJ/mol

COC(=O)CC(=O)C=CCCc1ccccc1 + O → Oc1ccccc1 + CCC=CC(=O)CC(=O)OC
Broken: C-C in COC(=O)CC(=O)C=CCCc1ccccc1 435.9, O-H in O 496.4
Formed: C-O in Oc1ccccc1 465.9, C-H in CCC=CC(=O)CC(=O)OC 426.5
ΔH = 932.3 - 892.4 = 39.9 kJ/mol

COC(=O)CC(=O)C=CCNC(C)=O + OO → COC(=O)CC(=O)C=CO + CC(=O)NCO
Broken: C-C in COC(=O)CC(=O)C=CCNC(C)=O 395.9, O-O in OO 209.5
Formed: C-O in COC(=O)CC(=O)C=CO 499.2, C-O in CC(=O)NCO 389.3
ΔH = 605.4 - 888.5 = -283.1 kJ/mol

COC(=O)CC(=O)C=CCS(C)(=O)=O + Cl → COC(=O)CC(=O)Cl + C=CCS(C)(=O)=O
Broken: C-C in COC(=O)CC(=O)C=CCS(C)(=O)=O 417.0, Cl-H in Cl 431.1
Formed: C-Cl in COC(=O)CC(=O)Cl 349.1, C-H in C=CCS(C)(=O)=O 466.5
ΔH = 848.1 - 815.6 = 32.5 kJ/mol

COC(=O)CC=CC(=O)CBr + N → NBr + COC(=O)CC=CC(C)=O
Broken: Br-C in COC(=O)CC=CC(=O)CBr 262.2, N-H in N 448.6
Formed: Br-N in NBr 217.8, C-H in COC(=O)CC=CC(C)=O 404.6
ΔH = 710.8 - 622.4 = 88.4 kJ/mol